Computed acidities (isolated molecules, 298.15 K, machine-learned potential, ±0.5 kcal/mol)

**OCC1CCCC(S)O1**

{"ion_formed": "OCC1CCCC([S-])O1", "atom": "S", "deprotonation_enthalpy_kcal_per_mol": 343.8}
{"ion_formed": "[O-]CC1CCCC(S)O1", "atom": "O", "deprotonation_enthalpy_kcal_per_mol": 369.6}

**CCOC1CCC1C#N**

{"ion_formed": "CCOC1CC[C-]1C#N", "atom": "C", "deprotonation_enthalpy_kcal_per_mol": 369.7}

**NC1C=CCCC1**

{"ion_formed": "[NH-]C1C=CCCC1", "atom": "N", "deprotonation_enthalpy_kcal_per_mol": 393.7}

**CSc1ccc(N)nn1**

{"ion_formed": "CSc1ccc([NH-])nn1", "atom": "N", "deprotonation_enthalpy_kcal_per_mol": 354.9}